Calculated positions (Å) and forces (eV/Å, ±0.009), one bond to hydrogen stretched or pressed. Atoms in the order of the SMILES, hydrogens last

| molecule | bond | relaxed length (Å) | length (Å) | force on H, away from its neighbour (eV/Å) | energy above the relaxed shape (eV) |
| --- | --- | --- | --- | --- | --- |
| CC#CC(=O)CCC=O | C1–H11 | 1.09 | 1.42 | -4.51 | 1.00 |
| C=C(C)/C=C/C=C/C=C/C(C)C | C3–H16 | 1.10 | 1.31 | -3.89 | 0.52 |

**CC#CC(=O)CCC=O**

Positions:
C1 0.09 2.06 3.31
C2 -0.09 1.11 2.21
C3 -0.23 0.31 1.32
C4 -0.40 -0.61 0.21
O5 -0.58 -1.80 0.39
C6 -0.37 0.01 -1.17
C7 -0.35 -1.04 -2.25
C8 0.96 -1.78 -2.31
O9 1.95 -1.45 -1.70
H10 -0.86 2.53 3.55
H11 0.55 1.39 4.47
H12 0.81 2.83 3.04
H13 -1.24 0.66 -1.25
H14 0.51 0.65 -1.22
H15 -1.14 -1.78 -2.10
H16 -0.52 -0.60 -3.24
H17 1.00 -2.65 -2.99

Forces:
C1 1.15 -1.89 2.85
C2 0.12 0.06 0.41
C3 -0.01 -0.03 -0.04
C4 0.00 0.00 -0.04
O5 0.00 0.00 0.02
C6 0.00 0.02 0.00
C7 -0.03 -0.01 -0.01
C8 0.01 -0.01 -0.02
O9 0.02 0.00 0.02
H10 0.08 -0.15 0.25
H11 -1.47 2.15 -3.68
H12 0.14 -0.14 0.23
H13 0.01 -0.01 0.00
H14 0.00 0.00 0.00
H15 0.01 0.01 -0.01
H16 0.00 0.00 0.02
H17 -0.01 0.01 0.00

**C=C(C)/C=C/C=C/C=C/C(C)C**

Positions:
C1 -2.39 -1.33 -5.22
C2 -1.60 -1.62 -4.17
C3 -0.85 -2.92 -4.11
C4 -1.46 -0.68 -3.08
C5 -0.71 -0.87 -1.98
C6 -0.60 0.10 -0.91
C7 0.15 -0.07 0.19
C8 0.25 0.91 1.26
C9 1.00 0.75 2.36
C10 1.11 1.75 3.46
C11 2.55 2.22 3.61
C12 0.61 1.15 4.78
H13 -2.51 -2.01 -6.05
H14 -2.93 -0.39 -5.26
H15 -1.13 -3.50 -3.23
H16 0.44 -2.71 -4.03
H17 -1.04 -3.52 -5.00
H18 -2.03 0.24 -3.17
H19 -0.13 -1.78 -1.87
H20 -1.17 1.02 -1.02
H21 0.72 -0.99 0.31
H22 -0.33 1.82 1.14
H23 1.57 -0.17 2.48
H24 0.48 2.61 3.21
H25 3.21 1.38 3.87
H26 2.64 2.96 4.41
H27 2.92 2.67 2.69
H28 -0.43 0.83 4.70
H29 0.68 1.88 5.59
H30 1.21 0.29 5.06

Forces:
C1 0.00 -0.04 -0.05
C2 0.24 -0.02 0.04
C3 3.19 0.65 0.18
C4 -0.01 0.00 0.03
C5 0.02 -0.04 0.00
C6 -0.02 0.02 -0.01
C7 0.03 -0.03 0.03
C8 -0.01 0.02 0.00
C9 0.00 -0.02 -0.01
C10 -0.01 0.02 0.00
C11 0.02 -0.01 0.01
C12 0.01 0.04 0.03
H13 0.02 0.01 0.01
H14 -0.01 -0.02 0.02
H15 0.22 0.04 0.03
H16 -3.83 -0.67 -0.23
H17 0.19 0.02 -0.02
H18 -0.01 0.01 -0.01
H19 -0.01 0.02 0.00
H20 0.00 0.01 0.00
H21 -0.01 0.02 -0.01
H22 0.01 -0.01 0.00
H23 -0.01 0.01 0.00
H24 0.01 -0.01 0.01
H25 -0.01 0.01 -0.01
H26 0.00 0.00 0.00
H27 0.00 0.00 0.00
H28 -0.01 0.00 0.00
H29 0.00 -0.02 -0.03
H30 0.00 -0.01 0.00